Geometry and vibrations of CO[C@@H](N)c1cc[nH]c1Cl, C6H9ClN2O, calculated (isolated molecules, Å, at the energy minimum):

Harmonic vibrations (cm^-1): 25, 94, 132, 145, 201, 214, 252, 307, 325, 405, 451, 475, 513, 545, 629, 690, 733, 743, 841, 865, 915, 980, 1033, 1083, 1118, 1133, 1144, 1187, 1206, 1238, 1268, 1312, 1372, 1427, 1441, 1474, 1477, 1498, 1518, 1520, 1621, 1665, 2998, 3009, 3061, 3139, 3254, 3280, 3504, 3594, 3686
Zero-point energy: 4.137 eV
Entropy at 298.15 K (vibrations below 60 cm^-1 counted as 60): 416.8 J/(mol K)
Rotational constants (GHz): 1.470, 0.890, 0.731

19
CO[C@@H](N)c1cc[nH]c1Cl
C -0.48 -1.43 1.89
O -0.95 -1.60 0.57
C -0.00 -1.19 -0.42
N -0.44 -1.61 -1.71
C 0.19 0.29 -0.38
C -0.83 1.28 -0.31
C -0.22 2.51 -0.31
N 1.13 2.31 -0.37
C 1.38 0.97 -0.41
Cl 2.98 0.39 -0.50
H 0.45 -1.98 2.05
H -1.24 -1.81 2.55
H -0.30 -0.37 2.11
H 0.95 -1.69 -0.20
H -0.69 -2.59 -1.69
H -1.26 -1.09 -1.98
H -1.89 1.10 -0.24
H -0.63 3.50 -0.26
H 1.84 3.02 -0.39